Acidities of NC(=O)C1CC(C=O)CCC1=O (computed, isolated molecules, 298.15 K, machine-learned potential, ±0.5 kcal/mol):

ion formed: atom, deprotonation enthalpy (kcal/mol)
NC(=O)[C-]1CC(C=O)CCC1=O: C, 334.9
NC(=O)C1CC(C=O)C[CH-]C1=O: C, 346.3
[NH-]C(=O)C1CC(C=O)CCC1=O: N, 348.9
NC(=O)C1C[C-](C=O)CCC1=O: C, 350.3